# Conformers (computed, gas phase, atoms numbered as in the SMILES, hydrogens last, ±0.4 kJ/mol)

## O[C@@H]1C=CCOO1

conformer	shape	ΔE (kJ/mol)
1	H8-O1-C2-C3 56°	0.00
2	H8-O1-C2-C3 52°	10.43
3	H8-O1-C2-C3 -175°	11.30

## S[C@@H]1C=CCOO1

conformer	shape	ΔE (kJ/mol)
1	H8-S1-C2-C3 50°	0.00
2	H8-S1-C2-C3 47°	2.45
3	H8-S1-C2-C3 -162°	2.53
4	H8-S1-C2-C3 -168°	4.19

## Br/C(=C/[C@@H]1CO1)C1CC1

conformer	shape	ΔE (kJ/mol)
1	C2-C3-C4-C5 -160°; Br1-C2-C7-C8 64°	0.00
2	C2-C3-C4-C5 -143°; Br1-C2-C7-C8 -135°	1.29
3	C2-C3-C4-C5 -55°; Br1-C2-C7-C8 141°	8.57
4	C2-C3-C4-C5 104°; Br1-C2-C7-C8 -66°	9.15

## Br/C(=C/Cc1ccccc1)C1CC1

conformer	shape	ΔE (kJ/mol)
1	C2-C3-C4-C5 113°; C3-C4-C5-C6 -28°; Br1-C2-C11-C12 67°	0.00
2	C2-C3-C4-C5 -119°; C3-C4-C5-C6 77°; Br1-C2-C11-C12 132°	2.57
3	C2-C3-C4-C5 120°; C3-C4-C5-C6 63°; Br1-C2-C11-C12 59°	3.16

## Br/C=C(/C1CCC1)C1CC1

conformer	shape	ΔE (kJ/mol)
1	C2-C3-C4-C5 4°; C2-C3-C8-C9 -127°	0.00
2	C2-C3-C4-C5 0°; C2-C3-C8-C9 144°	0.70
3	C2-C3-C4-C5 136°; C2-C3-C8-C9 -43°	3.39

## Br/C=C(\C1CCC1)C1CC1

conformer	shape	ΔE (kJ/mol)
1	C2-C3-C4-C5 167°; C2-C3-C8-C9 96°	0.00
2	C2-C3-C4-C5 177°; C2-C3-C8-C9 -25°	7.11
3	C2-C3-C4-C5 177°; C2-C3-C8-C9 98°	7.14
4	C2-C3-C4-C5 53°; C2-C3-C8-C9 29°	9.67
5	C2-C3-C4-C5 131°; C2-C3-C8-C9 152°	12.90